Computed electron affinities of radicals (gas phase, 298.15 K, from a machine-learned potential, ±0.6 kcal/mol)

radical,anion,electron affinity (kcal/mol)
Cc1cccc(S(=O)(=O)[N]CC(C)(C)C)c1,Cc1cccc(S(=O)(=O)[N-]CC(C)(C)C)c1,71.8